Reaction thermochemistry, calculated (gas phase, 298.15 K, ±0.03 eV)

reaction: reaction enthalpy (eV), Gibbs energy of reaction (eV)
COCCN(C=O)CO + ClCl ⇌ COC(Cl)CN(C=O)CO + Cl: -1.426, -1.398